Bonds broken and formed (computed, isolated molecules, 298.15 K, bond dissociation enthalpies in kcal/mol, ±0.7 kcal/mol)

CC(=O)ON1CCC(C(C)=O)CC1=O + bromine, BrBr → CC(=O)C1CCN(Br)C(=O)C1 + CC(=O)OBr
Broken: N-O in CC(=O)ON1CCC(C(C)=O)CC1=O 60.6, Br-Br in bromine, BrBr 46.0
Formed: N-Br in CC(=O)C1CCN(Br)C(=O)C1 53.4, O-Br in CC(=O)OBr 42.5
ΔH = 106.6 - 95.9 = 10.7 kcal/mol

CC(=O)ON1CCC(Cc2ccccc2)CC1=O + chloromethane, CCl → ethylbenzene, CCc1ccccc1 + CC(=O)ON1CCC(Cl)CC1=O
Broken: C-C in CC(=O)ON1CCC(Cc2ccccc2)CC1=O 78.5, C-Cl in chloromethane, CCl 83.6
Formed: C-C in ethylbenzene, CCc1ccccc1 77.5, C-Cl in CC(=O)ON1CCC(Cl)CC1=O 84.7
ΔH = 162.1 - 162.2 = -0.1 kcal/mol